Deprotonation enthalpies of CCCC(C)(C)CO (calculated, gas phase, 298.15 K, ±0.02 eV)

ion formed	atom	deprotonation enthalpy (eV)
CCCC(C)(C)C[O-]	O	16.150